## Computed electron affinities of radicals (isolated molecules, 298.15 K, ±0.03 eV)

radical,anion,electron affinity (eV)
[CH2]S(=O)(=O)CC(=O)c1cccc(C(C)C)c1,[CH2-]S(=O)(=O)CC(=O)c1cccc(C(C)C)c1,2.582
CC(C)c1cccc(C(=O)[CH]S(C)(=O)=O)c1,CC(C)c1cccc(C(=O)[CH-]S(C)(=O)=O)c1,3.304